## Computed geometry and vibrations (isolated molecules, Å, at the energy minimum)

### C=C(C)CC(=O)O[C@@H](C)Cc1ccc(C#N)cc1, C15H17NO2

Frequencies (harmonic, cm-1): 17, 28, 35, 57, 69, 73, 88, 133, 154, 175, 196, 212, 236, 246, 274, 345, 356, 404, 407, 414, 426, 451, 468, 478, 520, 549, 569, 621, 656, 702, 713, 751, 783, 825, 838, 850, 858, 868, 915, 916, 928, 957, 972, 983, 986, 1002, 1041, 1050, 1071, 1074, 1125, 1143, 1160, 1169, 1198, 1219, 1235, 1240, 1268, 1318, 1322, 1328, 1334, 1349, 1388, 1404, 1420, 1421, 1444, 1451, 1475, 1482, 1486, 1497, 1498, 1506, 1548, 1613, 1661, 1704, 1788, 2279, 3034, 3042, 3046, 3065, 3087, 3099, 3103, 3128, 3129, 3135, 3136, 3142, 3180, 3189, 3207, 3210, 3231
Zero-point energy: 180.7 kcal/mol
Entropy at 298.15 K (vibrations below 60 cm^-1 counted as 60): 573.3 J/(mol K)
Rotational constants (GHz): 0.584, 0.343, 0.260

35
C15H17NO2
C -0.3325 2.1830 2.3231
C -0.7689 2.1889 1.0623
C -2.1530 1.7644 0.6774
C 0.1315 2.6475 -0.0609
C 0.4503 1.5057 -0.9956
O -0.2583 1.1436 -1.8993
O 1.6262 0.9307 -0.6719
C 2.0390 -0.2117 -1.4523
C 3.4683 0.0317 -1.8794
C 1.8969 -1.4562 -0.5832
C 0.4856 -1.6815 -0.1197
C -0.4700 -2.2125 -0.9882
C -1.7854 -2.3768 -0.5860
C -2.1614 -2.0077 0.7080
C -3.5231 -2.1592 1.1317
N -4.6226 -2.2757 1.4772
C -1.2169 -1.4795 1.5871
C 0.0960 -1.3179 1.1676
H 0.6701 2.5012 2.5738
H -0.9762 1.8680 3.1332
H -2.7147 1.4258 1.5455
H -2.1240 0.9606 -0.0592
H -2.6900 2.5952 0.2167
H 1.0546 3.0581 0.3399
H -0.3810 3.4046 -0.6547
H 1.3779 -0.2810 -2.3144
H 4.1096 0.1541 -1.0073
H 3.5359 0.9297 -2.4897
H 3.8326 -0.8125 -2.4631
H 2.5606 -1.3557 0.2772
H 2.2411 -2.3118 -1.1675
H -0.1829 -2.4914 -1.9936
H -2.5231 -2.7813 -1.2632
H -1.5157 -1.1891 2.5839
H 0.8236 -0.8915 1.8443

### C=C(C)CC(=O)O[C@@H](C)Cc1ccco1, C12H16O3

Frequencies (harmonic, cm-1): 15, 30, 51, 56, 63, 100, 108, 176, 182, 199, 249, 265, 283, 345, 371, 410, 424, 443, 474, 554, 611, 629, 646, 704, 740, 762, 784, 828, 842, 866, 880, 894, 903, 913, 920, 950, 958, 988, 1004, 1029, 1049, 1061, 1076, 1085, 1113, 1169, 1176, 1180, 1214, 1252, 1271, 1297, 1324, 1337, 1340, 1383, 1397, 1420, 1428, 1431, 1453, 1476, 1477, 1488, 1492, 1503, 1508, 1548, 1642, 1704, 1778, 3034, 3050, 3063, 3068, 3088, 3098, 3120, 3132, 3133, 3138, 3139, 3143, 3233, 3252, 3264, 3291
Zero-point energy: 162.9 kcal/mol
Entropy at 298.15 K (vibrations below 60 cm^-1 counted as 60): 526.2 J/(mol K)
Rotational constants (GHz): 0.868, 0.427, 0.333

31
C12H16O3
C -2.9052 -0.3487 -0.8427
C -2.0046 -0.5821 -1.7989
C -1.7568 -1.9470 -2.3663
C -1.1684 0.5425 -2.3640
C 0.2680 0.3923 -1.9232
O 1.0835 -0.3093 -2.4703
O 0.5124 1.1091 -0.8163
C 1.8354 0.9772 -0.2468
C 2.0453 2.2067 0.6038
C 1.9306 -0.3346 0.5328
C 1.0499 -0.3883 1.7277
C -0.2583 -0.6986 1.9113
C -0.5317 -0.5011 3.3038
C 0.6318 -0.0865 3.8584
O 1.6096 -0.0092 2.9155
H -3.0627 0.6456 -0.4485
H -3.5052 -1.1513 -0.4357
H -2.3700 -2.6943 -1.8682
H -1.9859 -1.9620 -3.4332
H -0.7070 -2.2248 -2.2690
H -1.1759 0.4995 -3.4529
H -1.5517 1.5028 -2.0292
H 2.5469 0.9393 -1.0706
H 1.2775 2.2717 1.3729
H 2.0041 3.1035 -0.0106
H 3.0173 2.1580 1.0925
H 2.9660 -0.4664 0.8499
H 1.6903 -1.1538 -0.1427
H -0.9444 -1.0115 1.1432
H -1.4636 -0.6523 3.8186
H 0.9227 0.1736 4.8588